Electron affinities of radicals (computed, isolated molecules, 298.15 K, machine-learned potential, ±0.02 eV)

radical	anion	electron affinity (eV)
C[N]CCc1ccccc1	C[N-]CCc1ccccc1	0.938